# Bond dissociation enthalpy by substituent, calculated (isolated molecules, 298.15 K, ±1.8 kJ/mol)

| substituent | molecule | product | bond dissociation enthalpy (kJ/mol) |
| --- | --- | --- | --- |
| methoxycarbonyl | COC(=O)C(C)(C)CC#N | COC(=O)[C](C)CC#N + [CH3] | 346.1 |
| carbamoyl | CC(C)(CC#N)C(N)=O | [CH3] + C[C](CC#N)C(N)=O | 347.2 |
| methylthio | CSC(C)(C)CC#N | CS[C](C)CC#N + [CH3] | 350.6 |
| isopropyl | CC(C)C(C)(C)CC#N | C[C](CC#N)C(C)C + [CH3] | 364.9 |
| chloro | CC(C)(Cl)CC#N | [CH3] + C[C](Cl)CC#N | 374.0 |